Reaction energies (computed, gas phase, 298.15 K, ±1.8 to 4 kJ/mol):

| reaction | type | heat of reaction (kJ/mol) | ΔG (kJ/mol) |
| --- | --- | --- | --- |
| CN(C)c1cccc(C(=O)OCCl)c1 + Br -> CN(C)c1cccc(C(=O)OCBr)c1 + Cl | reverse of the exchange of bromine for chlorine | -6.4 | -5.5 |
| CN(C)c1cc(C(=O)OCBr)cc([N+](=O)[O-])c1 + O -> CN(C)c1cccc(C(=O)OCBr)c1 + O[N+](=O)[O-] | reverse of the nitration of the aromatic ring with nitric acid | 127.1 | 121.2 |
| CN(CCl)c1cccc(C(=O)OCBr)c1 + Cl -> CN(C)c1cccc(C(=O)OCBr)c1 + ClCl | reverse of the chlorination of a saturated carbon | 135.2 | 131.2 |
| Cc1cccc(N(C)C)c1 + O=COCBr -> CN(C)c1cccc(C(=O)OCBr)c1 + C | reverse of the exchange of groups with methane | -56.2 | -40.6 |
| CC(CCc1cccc([N+](=O)[O-])c1)OS(C)(=O)=O + O -> CC(CCc1ccccc1)OS(C)(=O)=O + O[N+](=O)[O-] | reverse of the nitration of the aromatic ring with nitric acid | 126.5 | 118.6 |
| CC(CCc1cccc(Cl)c1)OS(C)(=O)=O + Cl -> CC(CCc1ccccc1)OS(C)(=O)=O + ClCl | reverse of the chlorination of the aromatic ring | 120.5 | 116.8 |
| CC(N)CCc1ccccc1 + CS(=O)(=O)O -> CC(CCc1ccccc1)OS(C)(=O)=O + N | reverse of the exchange of methylsulfonyloxy for amino | -17.6 | -8.3 |
| CC(CCc1ccc(Cl)cc1)OS(C)(=O)=O + Cl -> CC(CCc1ccccc1)OS(C)(=O)=O + ClCl | reverse of the chlorination of the aromatic ring | 119.6 | 116.7 |
| CB(O)O + CCCl -> OB(O)CCCl + C | reverse of the exchange of groups with methane | -8.2 | 3.6 |
| OB(O)C(Cl)CCl + Cl -> OB(O)CCCl + ClCl | reverse of the chlorination of a saturated carbon | 118.1 | 116.1 |
| CCB(O)O + CCl -> OB(O)CCCl + C | reverse of the exchange of groups with methane | -26.9 | -19.6 |
| C=CB(O)O + Cl -> OB(O)CCCl | reverse of the loss of hydrogen chloride | -65.1 | -20.0 |
| C=Cc1nc(Cl)ccc1C(C)C + Cl -> C=Cc1ncccc1C(C)C + ClCl | reverse of the chlorination of the aromatic ring | 131.2 | 129.3 |
| C=Cc1ncccc1C(C)CCl + Cl -> C=Cc1ncccc1C(C)C + ClCl | reverse of the chlorination of a saturated carbon | 120.6 | 118.2 |
| C=Cc1ncccc1CC + CC -> C=Cc1ncccc1C(C)C + C | reverse of the exchange of groups with methane | -12.3 | -6.6 |
| CCc1ncccc1C(C)C -> C=Cc1ncccc1C(C)C + [H][H] | reverse of the hydrogenation of the C=C bond | 120.9 | 85.6 |